## Bond dissociation enthalpies, calculated (gas phase, 298.15 K, from a machine-learned potential, ±3 kJ/mol)

### O=C(Oc1ccccc1F)c1ccccn1

bond	radicals formed	bond dissociation enthalpy (kJ/mol)
C-O	O=[C]c1ccccn1 + [O]c1ccccc1F	318
C-O	[O]C(=O)c1ccccn1 + Fc1[c]cccc1	419
C-F	O=C(Oc1[c]cccc1)c1ccccn1 + fluorine atom, [F]	523
C-C	O=[C]Oc1ccccc1F + [c]1ccccn1	419
C-H	O=C(Oc1[c]cccc1F)c1ccccn1 + hydrogen atom, [H]	481
C-H	O=C(Oc1c[c]ccc1F)c1ccccn1 + hydrogen atom, [H]	476
C-H	O=C(Oc1cc[c]cc1F)c1ccccn1 + hydrogen atom, [H]	475
C-H	O=C(Oc1ccc[c]c1F)c1ccccn1 + hydrogen atom, [H]	482
C-H	O=C(Oc1ccccc1F)c1[c]cccn1 + hydrogen atom, [H]	481
C-H	O=C(Oc1ccccc1F)c1c[c]ccn1 + hydrogen atom, [H]	470
C-H	O=C(Oc1ccccc1F)c1cc[c]cn1 + hydrogen atom, [H]	475
C-H	O=C(Oc1ccccc1F)c1ccc[c]n1 + hydrogen atom, [H]	450

### O=C(Oc1cccnn1)N1CCCSC1

bond	radicals formed	bond dissociation enthalpy (kJ/mol)
C-O	O=[C]N1CCCSC1 + [O]c1cccnn1	346
C-O	[O]C(=O)N1CCCSC1 + [c]1cccnn1	412
C-N	O=[C]Oc1cccnn1 + C1C[N]CSC1	404
C-H	O=C(Oc1[c]ccnn1)N1CCCSC1 + hydrogen atom, [H]	471
C-H	O=C(Oc1c[c]cnn1)N1CCCSC1 + hydrogen atom, [H]	468
C-H	O=C(Oc1cc[c]nn1)N1CCCSC1 + hydrogen atom, [H]	459
C-H	O=C(Oc1cccnn1)N1[CH]CCSC1 + hydrogen atom, [H]	402
C-H	O=C(Oc1cccnn1)N1C[CH]CSC1 + hydrogen atom, [H]	418
C-H	O=C(Oc1cccnn1)N1CC[CH]SC1 + hydrogen atom, [H]	393
C-H	O=C(Oc1cccnn1)N1[CH]SCCC1 + hydrogen atom, [H]	383

### O=C(Oc1ccn[nH]1)c1ccccc1

bond	radicals formed	bond dissociation enthalpy (kJ/mol)
C-O	O=[C]c1ccccc1 + [O]c1ccn[nH]1	278
C-O	[O]C(=O)c1ccccc1 + [c]1ccn[nH]1	443
C-C	O=[C]Oc1ccn[nH]1 + phenyl radical, [c]1ccccc1	459
C-H	O=C(Oc1[c]cn[nH]1)c1ccccc1 + hydrogen atom, [H]	508
C-H	O=C(Oc1c[c]n[nH]1)c1ccccc1 + hydrogen atom, [H]	490
N-H	O=C(OC1=CC=N[N]1)c1ccccc1 + hydrogen atom, [H]	427
C-H	O=C(Oc1ccn[nH]1)c1[c]cccc1 + hydrogen atom, [H]	476
C-H	O=C(Oc1ccn[nH]1)c1c[c]ccc1 + hydrogen atom, [H]	474
C-H	O=C(Oc1ccn[nH]1)c1cc[c]cc1 + hydrogen atom, [H]	472

### O=C(Oc1ccnc(B(O)O)c1)c1ccccc1

bond	radicals formed	bond dissociation enthalpy (kJ/mol)
C-O	O=[C]c1ccccc1 + [O]c1ccnc(B(O)O)c1	345
C-O	[O]C(=O)c1ccccc1 + OB(O)c1c[c]ccn1	418
C-B	O=C(Oc1c[c]ncc1)c1ccccc1 + O[B]O	485
B-O	O=C(Oc1ccnc([B]O)c1)c1ccccc1 + hydroxyl radical, [OH]	636
C-C	O=[C]Oc1ccnc(B(O)O)c1 + phenyl radical, [c]1ccccc1	456
C-H	O=C(Oc1[c]cnc(B(O)O)c1)c1ccccc1 + hydrogen atom, [H]	476
C-H	O=C(Oc1c[c]nc(B(O)O)c1)c1ccccc1 + hydrogen atom, [H]	451
O-H	[O]B(O)c1cc(OC(=O)c2ccccc2)ccn1 + hydrogen atom, [H]	491
C-H	O=C(Oc1[c]c(B(O)O)ncc1)c1ccccc1 + hydrogen atom, [H]	481
C-H	O=C(Oc1ccnc(B(O)O)c1)c1[c]cccc1 + hydrogen atom, [H]	476
C-H	O=C(Oc1ccnc(B(O)O)c1)c1c[c]ccc1 + hydrogen atom, [H]	473
C-H	O=C(Oc1ccnc(B(O)O)c1)c1cc[c]cc1 + hydrogen atom, [H]	472

### O=C(Oc1ccncc1)C1CCCC1

bond	radicals formed	bond dissociation enthalpy (kJ/mol)
C-O	O=[C]C1CCCC1 + [O]c1ccncc1	341
C-O	[O]C(=O)C1CCCC1 + [c]1ccncc1	417
C-C	O=[C]Oc1ccncc1 + [CH]1CCCC1	375
C-H	O=C(Oc1[c]cncc1)C1CCCC1 + hydrogen atom, [H]	476
C-H	O=C(Oc1c[c]ncc1)C1CCCC1 + hydrogen atom, [H]	450
C-H	O=C(Oc1ccncc1)[C]1CCCC1 + hydrogen atom, [H]	369
C-H	O=C(Oc1ccncc1)C1[CH]CCC1 + hydrogen atom, [H]	404
C-H	O=C(Oc1ccncc1)C1C[CH]CC1 + hydrogen atom, [H]	405